Tautomeric equilibria (calculated, isolated molecules, 298.15 K, machine-learned potential, ±1.6 kJ/mol):

tautomer A	tautomer B	ΔH (A to B) (kJ/mol)	ΔG (A to B) (kJ/mol)	B at equilibrium (%)
CC(=O)NCC(=S)CF	CC(=O)NC=C(S)CF	-21.7	-21.2	>99
CC(=O)NCC(=S)CF	C=C(O)NCC(=S)CF	105.4	111.5	<1
CC(=O)NCC(=S)CF	CC(O)=NCC(=S)CF	61.6	67.6	<1
CC(=O)NCC(=S)CF	C=C(O)NCC(S)=CF	105.4	110.5	<1
C=NCC(C)=O	C=NC=C(C)O	2.7	7.1	5
C=NCC(C)=O	C=NCC(=C)O	42.4	46.2	<1
CC(=O)C(C)(C)CCl	C=C(O)C(C)(C)CCl	45.8	48.2	<1
CSCC(=O)C=CCF	CSC=C(O)C=CCF	18.8	19.8	<1
CC(=O)CC(Cl)CF	CC(O)=CC(Cl)CF	43.1	46.5	<1
CC(=O)CC(Cl)CF	C=C(O)CC(Cl)CF	49.5	52.6	<1